# Reaction enthalpies from bond strengths, computed (gas phase, 298.15 K, bond dissociation enthalpies in kcal/mol, machine-learned potential, ±0.5 kcal/mol)

CC(=O)CNC(=O)OCCl + water, O -> OOCCl + CC(=O)CNC=O
Broken: O-C in CC(=O)CNC(=O)OCCl 94.6, O-H in water, O 118.6
Formed: O-O in OOCCl 43.9, C-H in CC(=O)CNC=O 94.9
ΔH = 213.2 - 138.8 = 74.4 kcal/mol

CC(=O)CNC(=O)OCF + chlorine, ClCl -> O=C(CCl)CNC(=O)OCF + hydrogen chloride, Cl
Broken: C-H in CC(=O)CNC(=O)OCF 96.4, Cl-Cl in chlorine, ClCl 57.8
Formed: C-Cl in O=C(CCl)CNC(=O)OCF 75.0, H-Cl in hydrogen chloride, Cl 103.0
ΔH = 154.2 - 178.0 = -23.8 kcal/mol